Calculated geometry of CN(/C=C\F)C[Si](C)(C)C, C7H16FNSi (gas phase, Å, at the energy minimum)

Rotational constants (GHz): 1.384, 0.837, 0.637

26
C7H16FNSi
H 2.664 2.407 0.911
H -1.958 -0.837 -3.473
H -2.200 -2.479 0.705
H -0.618 -3.251 0.458
H -0.820 -1.986 1.683
H 0.141 1.819 2.711
H 0.673 0.146 2.858
C -0.292 2.091 -0.511
C 0.595 -0.830 -0.252
H 1.167 -1.542 0.351
C 2.538 1.412 0.482
H 3.150 0.720 1.063
C -1.126 -2.306 0.689
F -0.190 0.014 -2.934
C 0.094 0.835 2.241
H -0.320 3.073 -0.036
Si 0.739 0.902 0.487
H 1.019 -0.873 -1.255
C -1.507 -1.313 -1.457
H -2.438 -1.863 -1.409
C -1.273 -0.750 -2.648
H 0.102 2.207 -1.520
H -0.947 0.511 2.255
H -1.317 1.726 -0.595
H 2.934 1.437 -0.535
N -0.810 -1.267 -0.270